# Computed geometry and vibrations (gas phase, Å, at the energy minimum)

## CCc1ccc(Cl)cc1, C8H9Cl

Frequencies (harmonic, cm-1): 31, 85, 204, 209, 272, 351, 379, 409, 415, 534, 641, 644, 731, 792, 798, 840, 841, 961, 980, 986, 1036, 1068, 1093, 1120, 1128, 1195, 1236, 1272, 1313, 1342, 1362, 1413, 1438, 1495, 1504, 1514, 1533, 1622, 1648, 3038, 3044, 3085, 3119, 3119, 3175, 3176, 3210, 3211
Zero-point energy: 386 kJ/mol
Entropy at 298.15 K (vibrations below 60 cm^-1 counted as 60): 383.3 J/(mol K)
Rotational constants (GHz): 4.405, 0.672, 0.617

18
CCc1ccc(Cl)cc1
C -1.9101 -1.2504 -1.1742
C -1.1582 -1.3644 0.1509
C -0.0982 -0.3068 0.2885
C -0.3934 0.9353 0.8488
C 0.5698 1.9334 0.9409
C 1.8480 1.6829 0.4622
Cl 3.0621 2.9134 0.5813
C 2.1716 0.4576 -0.1035
C 1.1945 -0.5274 -0.1849
H -1.2248 -1.3554 -2.0146
H -2.3943 -0.2780 -1.2596
H -2.6745 -2.0219 -1.2577
H -1.8630 -1.2816 0.9794
H -0.6961 -2.3499 0.2241
H -1.3902 1.1269 1.2251
H 0.3384 2.8919 1.3812
H 3.1728 0.2803 -0.4671
H 1.4456 -1.4860 -0.6207

## COC(=O)CSSCP(C)C, C6H13O2PS2

Frequencies (harmonic, cm-1): 17, 36, 67, 71, 89, 118, 147, 157, 174, 188, 206, 207, 266, 278, 294, 305, 325, 425, 523, 590, 652, 692, 708, 727, 749, 792, 796, 836, 858, 888, 931, 943, 971, 1056, 1118, 1152, 1186, 1187, 1220, 1257, 1317, 1324, 1333, 1417, 1457, 1465, 1469, 1475, 1480, 1483, 1497, 1508, 1786, 3014, 3022, 3025, 3066, 3074, 3101, 3112, 3112, 3127, 3136, 3148, 3154, 3182
Zero-point energy: 493 kJ/mol
Entropy at 298.15 K (vibrations below 60 cm^-1 counted as 60): 521.0 J/(mol K)
Rotational constants (GHz): 1.201, 0.427, 0.373

24
COC(=O)CSSCP(C)C
C 1.5520 0.9730 -3.9362
O 1.0392 1.7687 -2.8620
C 0.2130 1.1150 -2.0366
O -0.1205 -0.0331 -2.1895
C -0.2296 1.9772 -0.8895
S 1.1056 2.2275 0.3260
S 1.7474 0.3596 0.7765
C 0.6741 -0.1609 2.1439
P -1.0810 -0.4660 1.6535
C -0.8467 -1.9746 0.6428
C -1.6442 -1.2249 3.2295
H 0.7388 0.6124 -4.5602
H 2.1030 0.1234 -3.5418
H 2.2064 1.6294 -4.4972
H -1.0881 1.5223 -0.4053
H -0.4633 2.9832 -1.2370
H 0.7170 0.5963 2.9263
H 1.1384 -1.0781 2.5208
H -1.8232 -2.4100 0.4321
H -0.3886 -1.7022 -0.3067
H -0.2303 -2.7166 1.1539
H -1.6726 -0.4688 4.0131
H -2.6546 -1.6111 3.0997
H -0.9922 -2.0417 3.5439

## CO[C@@H]1COC(=O)[C@@H]1F, C5H7FO3

Frequencies (harmonic, cm-1): 71, 109, 167, 184, 237, 277, 310, 392, 514, 552, 620, 731, 788, 847, 882, 990, 992, 1077, 1113, 1142, 1188, 1193, 1204, 1233, 1256, 1286, 1326, 1380, 1392, 1424, 1486, 1502, 1513, 1524, 1881, 3019, 3042, 3053, 3075, 3111, 3160, 3160
Zero-point energy: 325 kJ/mol
Entropy at 298.15 K (vibrations below 60 cm^-1 counted as 60): 378.0 J/(mol K)
Rotational constants (GHz): 2.486, 1.518, 1.130

16
CO[C@@H]1COC(=O)[C@@H]1F
C 0.6532 -1.7436 -1.2880
O -0.3011 -1.1126 -0.4469
C 0.2575 -0.2007 0.4583
C -0.7817 0.0854 1.5347
O -1.6426 1.1074 0.9982
C -1.0368 1.7313 -0.0381
O -1.5553 2.5649 -0.7105
C 0.3869 1.1954 -0.1375
F 0.8569 1.2375 -1.4160
H 1.4120 -2.2517 -0.6868
H 0.1080 -2.4791 -1.8701
H 1.1343 -1.0332 -1.9566
H 1.1933 -0.5808 0.8758
H -0.3260 0.4544 2.4529
H -1.3871 -0.7915 1.7372
H 1.0285 1.8170 0.4934

## Clc1ccc(/C=C\[C@@H]2C[C@@H]2c2cccs2)cc1, C15H13ClS

Frequencies (harmonic, cm-1): 12, 28, 35, 55, 75, 127, 157, 189, 244, 276, 281, 327, 356, 379, 417, 436, 477, 500, 549, 575, 603, 638, 641, 689, 701, 708, 732, 760, 770, 803, 832, 843, 844, 855, 870, 886, 912, 919, 968, 980, 984, 988, 1034, 1057, 1070, 1077, 1098, 1119, 1121, 1134, 1144, 1160, 1197, 1217, 1226, 1262, 1272, 1309, 1332, 1350, 1384, 1398, 1425, 1462, 1485, 1495, 1531, 1584, 1609, 1643, 1690, 3144, 3148, 3151, 3167, 3183, 3184, 3192, 3209, 3211, 3213, 3226, 3238, 3254
Zero-point energy: 615 kJ/mol
Entropy at 298.15 K (vibrations below 60 cm^-1 counted as 60): 520.7 J/(mol K)
Rotational constants (GHz): 0.914, 0.157, 0.150

30
Clc1ccc(/C=C\[C@@H]2C[C@@H]2c2cccs2)cc1
Cl -1.3178 -5.1701 -3.1190
C -0.6304 -4.0130 -2.0292
C -1.2452 -2.7796 -1.8647
C -0.6865 -1.8538 -0.9928
C 0.4854 -2.1409 -0.2858
C 1.0880 -1.1776 0.6486
C 1.1855 0.1488 0.4761
C 0.7840 0.9034 -0.7237
C 1.3113 2.3012 -0.9142
C -0.1377 2.1119 -0.5832
C -0.6462 2.5047 0.7471
C -0.2079 3.5026 1.5737
C -0.9421 3.5836 2.7898
C -1.9287 2.6437 2.8650
S -1.9613 1.6555 1.4667
C 1.0639 -3.4028 -0.4520
C 0.5200 -4.3375 -1.3226
H -2.1540 -2.5554 -2.4032
H -1.1831 -0.9061 -0.8381
H 1.5010 -1.5990 1.5578
H 1.6218 0.7303 1.2803
H 0.6355 0.3209 -1.6211
H 1.9496 2.6860 -0.1318
H 1.5657 2.6172 -1.9139
H -0.8333 2.2422 -1.4022
H 0.6082 4.1596 1.3127
H -0.7488 4.3055 3.5676
H -2.6320 2.4788 3.6633
H 1.9585 -3.6529 0.1025
H 0.9768 -5.3070 -1.4539

## OCc1nccc2nn[nH]c12, C6H6N4O

Frequencies (harmonic, cm-1): 42, 153, 205, 215, 225, 291, 371, 463, 517, 566, 573, 602, 619, 697, 721, 790, 841, 892, 977, 1012, 1039, 1054, 1073, 1076, 1099, 1219, 1233, 1252, 1275, 1304, 1316, 1362, 1417, 1448, 1461, 1513, 1526, 1640, 1657, 3034, 3077, 3194, 3225, 3677, 3870
Zero-point energy: 334 kJ/mol
Entropy at 298.15 K (vibrations below 60 cm^-1 counted as 60): 383.0 J/(mol K)
Rotational constants (GHz): 1.644, 1.295, 0.728

17
OCc1nccc2nn[nH]c12
O 0.8867 -2.3723 0.5709
C 1.6871 -1.2329 0.2770
C 0.7811 -0.0678 0.0088
N 1.3553 1.0858 -0.2730
C 0.5893 2.1763 -0.5266
C -0.7888 2.1893 -0.5154
C -1.4046 0.9707 -0.2155
N -2.7291 0.6127 -0.1128
N -2.7774 -0.6457 0.1904
N -1.5282 -1.1280 0.2899
C -0.6182 -0.1511 0.0442
H 1.4661 -3.1232 0.7026
H 2.3410 -0.9831 1.1146
H 2.3086 -1.4042 -0.6038
H 1.1406 3.0789 -0.7483
H -1.3535 3.0845 -0.7246
H -1.3559 -2.0897 0.5216

## COc1ccc(/C=C(/C)P(C)C)cc1, C12H17OP

Frequencies (harmonic, cm-1): 23, 50, 50, 95, 105, 158, 182, 202, 216, 243, 251, 259, 262, 280, 296, 323, 377, 404, 424, 485, 508, 532, 588, 598, 649, 694, 722, 732, 786, 826, 832, 836, 854, 880, 886, 920, 961, 970, 979, 1015, 1031, 1061, 1082, 1124, 1144, 1182, 1197, 1213, 1240, 1287, 1313, 1325, 1331, 1337, 1362, 1412, 1445, 1464, 1468, 1475, 1480, 1484, 1493, 1503, 1506, 1518, 1551, 1619, 1655, 1663, 3022, 3026, 3030, 3033, 3090, 3092, 3108, 3115, 3116, 3118, 3134, 3149, 3158, 3175, 3179, 3205, 3218
Zero-point energy: 684 kJ/mol
Entropy at 298.15 K (vibrations below 60 cm^-1 counted as 60): 519.6 J/(mol K)
Rotational constants (GHz): 1.368, 0.295, 0.266

31
COc1ccc(/C=C(/C)P(C)C)cc1
C -4.1975 -0.0567 2.8262
O -3.3444 1.0569 2.6490
C -2.1303 0.8178 2.0859
C -1.3031 1.9321 1.9300
C -0.0482 1.7881 1.3680
C 0.4160 0.5408 0.9286
C 1.7611 0.4242 0.3424
C 2.1515 -0.3023 -0.7214
C 3.6197 -0.3746 -1.0542
P 1.0191 -1.3164 -1.7498
C 1.9266 -1.3294 -3.3507
C -0.2667 -0.0858 -2.2202
C -0.4131 -0.5618 1.1149
C -1.6802 -0.4359 1.6826
H -4.4415 -0.5233 1.8703
H -3.7458 -0.7991 3.4863
H -5.1027 0.3299 3.2821
H -1.6647 2.8957 2.2587
H 0.5850 2.6586 1.2532
H 2.5303 1.0001 0.8519
H 4.2021 0.1789 -0.3191
H 3.8351 0.0310 -2.0424
H 3.9683 -1.4095 -1.0502
H 2.1954 -0.3287 -3.6907
H 2.8233 -1.9422 -3.2856
H 1.2667 -1.7837 -4.0896
H -0.8478 -0.5104 -3.0394
H 0.1858 0.8499 -2.5490
H -0.9391 0.1150 -1.3908
H -0.0697 -1.5429 0.8137
H -2.2909 -1.3163 1.8093